# Conformers, computed (isolated molecules, atoms numbered as in the SMILES, hydrogens last, ±0.4 kJ/mol)

## N#CC[C@@H](Br)CCc1ccc(C(F)(F)F)cc1

| conformer | shape | energy above the lowest (kJ/mol) |
| --- | --- | --- |
| 1 | C2-C3-C4-Br5 175°; C3-C4-C6-C7 176°; C4-C6-C7-C8 -57°; C6-C7-C8-C9 -70°; C10-C11-C12-F13 31° | 0.0 |
| 2 | C2-C3-C4-Br5 -69°; C3-C4-C6-C7 173°; C4-C6-C7-C8 -58°; C6-C7-C8-C9 -76°; C10-C11-C12-F13 91° | 2.3 |
| 3 | C2-C3-C4-Br5 173°; C3-C4-C6-C7 173°; C4-C6-C7-C8 179°; C6-C7-C8-C9 -89°; C10-C11-C12-F13 123° | 4.6 |
| 4 | C2-C3-C4-Br5 -178°; C3-C4-C6-C7 -53°; C4-C6-C7-C8 -175°; C6-C7-C8-C9 -85°; C10-C11-C12-F13 35° | 5.1 |
| 5 | C2-C3-C4-Br5 64°; C3-C4-C6-C7 176°; C4-C6-C7-C8 -59°; C6-C7-C8-C9 102°; C10-C11-C12-F13 151° | 5.2 |

## CC(=O)[C@@H]1C[C@@H]1CC#N

| conformer | shape | energy above the lowest (kJ/mol) |
| --- | --- | --- |
| 1 | C1-C2-C4-C5 -164°; C5-C6-C7-C8 -148° | 0.0 |
| 2 | C1-C2-C4-C5 -156°; C5-C6-C7-C8 86° | 4.3 |

18
CC(=O)[C@@H]1C[C@@H]1CC#N conformer 1, 0.0 kJ/mol
C 1.1832 0.5053 2.1086
C 1.0714 0.3520 0.6181
O 1.4808 1.1975 -0.1531
C 0.3968 -0.8856 0.1352
C 0.5630 -1.2797 -1.3116
C -0.7496 -0.7495 -0.8570
C -1.2194 0.6160 -1.3010
C -2.0452 1.2416 -0.2659
N -2.6803 1.6978 0.5859
H 0.1843 0.4945 2.5465
H 1.7333 -0.3372 2.5287
H 1.6842 1.4369 2.3500
H 0.2828 -1.6729 0.8657
H 1.1855 -0.6137 -1.8920
H 0.6464 -2.3314 -1.5350
H -1.5434 -1.4678 -0.7080
H -1.8055 0.5311 -2.2153
H -0.3684 1.2652 -1.5001

18
CC(=O)[C@@H]1C[C@@H]1CC#N conformer 2, 4.3 kJ/mol
C 1.3303 0.4883 -2.3678
C 0.7010 -0.2748 -1.2340
O 0.0951 -1.3124 -1.4154
C 0.8649 0.3198 0.1202
C 0.7683 -0.5886 1.3251
C -0.3214 0.3878 1.0734
C -1.6913 -0.0839 0.6445
C -2.5029 -0.4301 1.8127
N -3.1275 -0.6915 2.7495
H 2.4071 0.5551 -2.2081
H 1.1261 -0.0078 -3.3107
H 0.9449 1.5080 -2.3873
H 1.5490 1.1538 0.1791
H 1.4507 -0.4077 2.1401
H 0.5561 -1.6234 1.0960
H -0.3298 1.2704 1.6976
H -1.6083 -0.9569 -0.0003
H -2.2123 0.6938 0.0854

## CC(=O)[C@@H]1C[C@H]1CC#N

| conformer | shape | energy above the lowest (kJ/mol) |
| --- | --- | --- |
| 1 | C1-C2-C4-C5 -144°; C5-C6-C7-C8 35° | 0.0 |
| 2 | C1-C2-C4-C5 -151°; C5-C6-C7-C8 148° | 2.1 |
| 3 | C1-C2-C4-C5 -154°; C5-C6-C7-C8 146° | 2.1 |

18
CC(=O)[C@@H]1C[C@H]1CC#N conformer 1, 0.0 kJ/mol
C 0.3595 2.2490 1.6250
C 0.0490 0.7825 1.5102
O 0.0230 0.0463 2.4753
C -0.2318 0.2681 0.1424
C -1.2858 -0.8172 0.0189
C 0.1477 -1.1667 -0.1360
C 0.7305 -1.5586 -1.4765
C 0.1250 -0.8262 -2.5882
N -0.3716 -0.2249 -3.4417
H 0.5342 2.5140 2.6626
H -0.4690 2.8323 1.2221
H 1.2390 2.4855 1.0251
H -0.1627 0.9711 -0.6760
H -1.9048 -0.7791 -0.8655
H -1.7660 -1.1097 0.9399
H 0.5991 -1.6693 0.7082
H 0.5803 -2.6243 -1.6518
H 1.8045 -1.3728 -1.4941

18
CC(=O)[C@@H]1C[C@H]1CC#N conformer 2, 2.1 kJ/mol
C 1.7744 0.0579 2.0509
C 0.6784 -0.6785 1.3333
O 0.5430 -1.8822 1.4073
C -0.2426 0.1454 0.5012
C -1.6585 -0.3621 0.3279
C -0.7008 -0.4675 -0.8021
C -0.8596 0.4345 -2.0009
C 0.4340 0.7682 -2.6024
N 1.4675 1.0245 -3.0523
H 2.3819 -0.6380 2.6197
H 1.3409 0.8066 2.7146
H 2.3923 0.5887 1.3257
H -0.0885 1.2155 0.5118
H -2.4391 0.3818 0.2682
H -1.8947 -1.2695 0.8621
H -0.2951 -1.4509 -0.9953
H -1.3496 1.3646 -1.7110
H -1.4839 -0.0390 -2.7586

18
CC(=O)[C@@H]1C[C@H]1CC#N conformer 3, 2.1 kJ/mol
C 2.6084 0.4393 0.5094
C 1.2995 -0.1115 1.0006
O 1.2328 -0.9841 1.8415
C 0.0661 0.4498 0.3822
C -1.2068 0.3956 1.1979
C -1.0288 -0.5426 0.0604
C -1.8223 -0.3418 -1.2071
C -1.0521 -0.7254 -2.3931
N -0.4179 -1.0229 -3.3127
H 2.6898 0.2742 -0.5658
H 3.4320 -0.0443 1.0240
H 2.6431 1.5165 0.6742
H 0.1920 1.2751 -0.3049
H -1.8964 1.2182 1.0795
H -1.1029 -0.0102 2.1925
H -0.7885 -1.5651 0.3169
H -2.7416 -0.9266 -1.1841
H -2.1063 0.7059 -1.3115

## CCC(=O)Br

| conformer | shape | energy above the lowest (kJ/mol) |
| --- | --- | --- |
| 1 | C1-C2-C3-O4 0° | 0.0 |
| 2 | C1-C2-C3-O4 108° | 2.8 |

10
CCC(=O)Br conformer 1, 0.0 kJ/mol
C 0.3472 0.2886 -1.1749
C -0.1578 0.4418 0.2488
C -0.1864 -0.8673 0.9837
O 0.1269 -1.9333 0.5852
Br -0.8443 -0.6539 2.8315
H 0.3582 1.2573 -1.6694
H -0.2910 -0.3833 -1.7437
H 1.3555 -0.1183 -1.1879
H 0.4607 1.1201 0.8377
H -1.1691 0.8482 0.2890

10
CCC(=O)Br conformer 2, 2.8 kJ/mol
C -0.0268 -0.5965 -1.0051
C 0.4913 -0.2191 0.3808
C -0.4518 0.7163 1.0814
O -1.1664 0.4836 1.9913
Br -0.4360 2.5245 0.2814
H -0.1212 0.2838 -1.6361
H 0.6669 -1.2880 -1.4773
H -0.9992 -1.0805 -0.9354
H 0.5846 -1.0981 1.0167
H 1.4587 0.2739 0.3024

## Fc1ccc([C@@H](Cl)Cc2ccccc2)cc1

| conformer | shape | energy above the lowest (kJ/mol) |
| --- | --- | --- |
| 1 | C4-C5-C6-Cl7 134°; C5-C6-C8-C9 62°; C6-C8-C9-C10 -94° | 0.0 |
| 2 | C4-C5-C6-Cl7 130°; C5-C6-C8-C9 63°; C6-C8-C9-C10 86° | 0.1 |
| 3 | C4-C5-C6-Cl7 139°; C5-C6-C8-C9 -59°; C6-C8-C9-C10 91° | 4.0 |
| 4 | C4-C5-C6-Cl7 124°; C5-C6-C8-C9 172°; C6-C8-C9-C10 97° | 5.4 |

## COC(=O)CC(=N)c1ccc(C#N)cc1

| conformer | shape | energy above the lowest (kJ/mol) |
| --- | --- | --- |
| 1 | C1-O2-C3-O4 1°; O2-C3-C5-C6 57°; C3-C5-C6-N7 -116°; C5-C6-C8-C9 7° | 0.0 |
| 2 | C1-O2-C3-O4 1°; O2-C3-C5-C6 50°; C3-C5-C6-N7 -118°; C5-C6-C8-C9 9° | 0.0 |
| 3 | C1-O2-C3-O4 0°; O2-C3-C5-C6 180°; C3-C5-C6-N7 0°; C5-C6-C8-C9 0°; hydrogen bond N7-H···O4 1.99 Å | 0.6 |
| 4 | C1-O2-C3-O4 -1°; O2-C3-C5-C6 141°; C3-C5-C6-N7 114°; C5-C6-C8-C9 173° | 2.0 |
| 5 | C1-O2-C3-O4 -1°; O2-C3-C5-C6 144°; C3-C5-C6-N7 117°; C5-C6-C8-C9 -9° | 2.1 |